# Tautomers (computed, isolated molecules, 298.15 K, ±1.9 kJ/mol)

tautomer A: tautomer B; ΔH (A to B) (kJ/mol); ΔG (A to B) (kJ/mol)
NCCOC(O)=CON=O: NCCOC(=O)CON=O; -115.9; -116.2
NCCOC(O)=C=[N+]([O-])O: NCCOC(=O)C[N+](=O)[O-]; -246.0; -245.7
NCCOC(O)=C[N+](=O)[O-]: NCCOC(=O)C[N+](=O)[O-]; -43.4; -48.2
NCCOC(=O)C=[N+]([O-])O: NCCOC(=O)C[N+](=O)[O-]; -45.0; -45.8